**Tautomers (calculated, gas phase, 298.15 K, machine-learned potential, ±2 kJ/mol)**

tautomer A: tautomer B; ΔH (A to B) (kJ/mol); ΔG (A to B) (kJ/mol)
NC(CO)C(=O)NCc1ccccc1: NC(=CO)C(O)NCc1ccccc1; 106; 106
NC(CO)C(=O)NCc1ccccc1: N=C(CO)C(O)NCc1ccccc1; 95; 94
NC(CO)C(=O)NCc1ccccc1: NC(C=O)C(O)NCc1ccccc1; 86; 83
NC(CO)C(=O)NCc1ccccc1: NC(CO)C(O)=NCc1ccccc1; 54; 54
CNc1ccc(N)nn1: CNc1ccc(=N)[nH]n1; 33; 32
CNc1ccc(N)nn1: CN=c1ccc(N)n[nH]1; 31; 31
CNc1ccc(N)nn1: CN=c1ccc(=N)[nH][nH]1; 97; 97
C=CCC(=O)C=CCCO: CC=CC(=O)C=CCCO; -17; -22
C=CCC(=O)C=CCCO: C=CC=C(O)C=CCCO; 13; 11
C=CCC(=O)C=CCCO: CC=CC(O)=CC=CCO; 10; 5
C=CCC(=O)C=CCCO: C=CC=C(O)CC=CCO; 33; 31
CN(C[N+](=O)[O-])C(=O)CC1CC1: CN(C[N+](=O)[O-])C(O)=CC1CC1; 81; 83
CN(C[N+](=O)[O-])C(=O)CC1CC1: CN(C=[N+]([O-])O)C(O)=CC1CC1; 141; 141
CN(C[N+](=O)[O-])C(=O)CC1CC1: CN(C=[N+]([O-])O)C(=O)CC1CC1; 61; 57
CC(C)(C)COCC(N)=O: CC(C)(C)COC=C(N)O; 102; 104
CC(C)(C)COCC(N)=O: CC(C)(C)COCC(=N)O; 51; 55
CC(=O)NC(CC(F)F)OC(C)=O: C=C(O)OC(CC(F)F)N=C(C)O; 159; 165
CC(=O)NC(CC(F)F)OC(C)=O: C=C(O)NC(CC(F)F)OC(C)=O; 103; 110
CC(=O)NC(CC(F)F)OC(C)=O: CC(=O)OC(CC(F)F)N=C(C)O; 40; 45